Computed reaction enthalpies from bond strengths (isolated molecules, 298.15 K, bond dissociation enthalpies in kJ/mol, ±3 kJ/mol)

COCNS(=O)(=O)c1cccc(NC(C)=O)c1 + chlorine, ClCl -> CC(=O)Nc1cccc(S(=O)(=O)NCOCCl)c1 + hydrogen chloride, Cl; broken C-H in COCNS(=O)(=O)c1cccc(NC(C)=O)c1 408, Cl-Cl in chlorine, ClCl 242; formed C-Cl in CC(=O)Nc1cccc(S(=O)(=O)NCOCCl)c1 357, H-Cl in hydrogen chloride, Cl 431; ΔH 650 - 788 = -138 kJ/mol